Calculated enthalpies of homolysis (isolated molecules, 298.15 K, ±0.5 kcal/mol):

O=[N+]([O-])c1noc(S)n1:

| bond | radicals formed | enthalpy of homolysis (kcal/mol) |
| --- | --- | --- |
| C-S | O=[N+]([O-])c1n[c]on1 + [SH] (sulfanyl radical) | 96.3 |
| S-H | O=[N+]([O-])c1noc([S])n1 + [H] (hydrogen atom) | 87.6 |
| C-N | O=[N+][O-] + Sc1n[c]no1 | 66.2 |

COC(C)(OC)c1ccc([N+](=O)[O-])cc1:

| bond | radicals formed | enthalpy of homolysis (kcal/mol) |
| --- | --- | --- |
| C-H | COC(C)(OC)c1c[c]c([N+](=O)[O-])cc1 + [H] (hydrogen atom) | 115.4 |
| C-H | COC(C)(OC)c1[c]cc([N+](=O)[O-])cc1 + [H] (hydrogen atom) | 113.9 |
| C-H | [CH2]C(OC)(OC)c1ccc([N+](=O)[O-])cc1 + [H] (hydrogen atom) | 102.9 |
| C-C | CO[C](C)OC + O=[N+]([O-])c1cc[c]cc1 | 101.2 |
| C-H | [CH2]OC(C)(OC)c1ccc([N+](=O)[O-])cc1 + [H] (hydrogen atom) | 96.7 |
| C-O | [CH3] (methyl radical) + COC(C)([O])c1ccc([N+](=O)[O-])cc1 | 84.6 |
| C-O | C[O] (methoxy radical) + CO[C](C)c1ccc([N+](=O)[O-])cc1 | 77.7 |
| C-C | CO[C](OC)c1ccc([N+](=O)[O-])cc1 + [CH3] (methyl radical) | 77.6 |
| C-N | COC(C)(OC)c1cc[c]cc1 + O=[N+][O-] | 74.1 |

COC(=O)C(C)CCl:

| bond | radicals formed | enthalpy of homolysis (kcal/mol) |
| --- | --- | --- |
| C-H | [CH2]C(CCl)C(=O)OC + [H] (hydrogen atom) | 102.3 |
| C-O | C[O] (methoxy radical) + CC([C]=O)CCl | 100.6 |
| C-H | [CH2]OC(=O)C(C)CCl + [H] (hydrogen atom) | 99.7 |
| C-H | COC(=O)C(C)[CH]Cl + [H] (hydrogen atom) | 98.3 |
| C-H | COC(=O)[C](C)CCl + [H] (hydrogen atom) | 91.1 |
| C-C | CO[C]=O + C[CH]CCl | 90.2 |
| C-O | [CH3] (methyl radical) + CC(CCl)C([O])=O | 88.5 |
| C-Cl | [CH2]C(C)C(=O)OC + [Cl] (chlorine atom) | 85.0 |
| C-C | COC(=O)[CH]CCl + [CH3] (methyl radical) | 84.4 |
| C-C | C[CH]C(=O)OC + [CH2]Cl | 80.8 |